Electron affinities of radicals (computed, gas phase, 298.15 K, from a machine-learned potential, ±0.5 kcal/mol)

radical             anion                electron affinity (kcal/mol)
CO[C](N)C(=O)OCSC   CO[C-](N)C(=O)OCSC   29.6
COC([NH])C(=O)OCSC  COC([NH-])C(=O)OCSC  44.8